Calculated acidities of NC(=O)C1CCCC(C(=O)O)O1 (gas phase, 298.15 K, ±2 kJ/mol)

| ion formed | atom | deprotonation enthalpy (kJ/mol) |
| --- | --- | --- |
| NC(=O)C1CCCC(C(=O)[O-])O1 | O | 1398.7 |
| [NH-]C(=O)C1CCCC(C(=O)O)O1 | N | 1464.6 |
| NC(=O)C1CCC[C-](C(=O)O)O1 | C | 1515.4 |
| NC(=O)[C-]1CCCC(C(=O)O)O1 | C | 1524.5 |